# Conformers (computed, isolated molecules, atoms numbered as in the SMILES, hydrogens last, machine-learned potential, ±0.4 kJ/mol)

## CS(=O)(=O)[C@H]1CO[C@]2(C(F)(F)F)CCCC[C@@H]2C1

conformer: shape, energy above the lowest (kJ/mol)
1: C1-S2-C5-C6 58°; O7-C8-C9-F10 61°, 0.0
2: C1-S2-C5-C6 168°; O7-C8-C9-F10 -179°, 1.5
3: C1-S2-C5-C6 -69°; O7-C8-C9-F10 -179°, 3.6
4: C1-S2-C5-C6 -65°; O7-C8-C9-F10 72°, 7.9
5: C1-S2-C5-C6 -66°; O7-C8-C9-F10 -170°, 12.7

## CS(=O)(=O)[C@H]1CO[C@@]2(C(F)(F)F)CCCC[C@H]2C1

1: C1-S2-C5-C6 -57°; O7-C8-C9-F10 59°, 0.0
2: C1-S2-C5-C6 172°; O7-C8-C9-F10 58°, 6.8
3: C1-S2-C5-C6 65°; O7-C8-C9-F10 179°, 8.2
4: C1-S2-C5-C6 80°; O7-C8-C9-F10 -66°; S2 on C5 axial; C9 on C8 axial; C13 on C8 equatorial; C16 on C17 axial; O7 on C8 axial; C9 on C8 equatorial; C18 on C17 equatorial, 9.5
5: C1-S2-C5-C6 164°; O7-C8-C9-F10 172°, 16.2

## CS(=O)(=O)[C@H]1CO[C@@]2(C(F)(F)F)CCCC[C@@H]2C1

1: C1-S2-C5-C6 -54°; O7-C8-C9-F10 168°; S2 on C5 axial; C9 on C8 axial; C13 on C8 equatorial; C16 on C17 equatorial; O7 on C8 equatorial; C9 on C8 axial; C18 on C17 equatorial, 0.0
2: C1-S2-C5-C6 159°; O7-C8-C9-F10 49°; S2 on C5 axial; C9 on C8 axial; C13 on C8 equatorial; C16 on C17 equatorial; O7 on C8 equatorial; C9 on C8 axial; C18 on C17 equatorial, 1.3
3: C1-S2-C5-C6 65°; O7-C8-C9-F10 52°; S2 on C5 axial; C9 on C8 axial; C13 on C8 equatorial; C16 on C17 equatorial; O7 on C8 equatorial; C9 on C8 axial; C18 on C17 equatorial, 2.6
4: C1-S2-C5-C6 173°; O7-C8-C9-F10 61°, 3.5
5: C1-S2-C5-C6 -43°; O7-C8-C9-F10 46°, 15.9

## CNC(=O)CCCO

1: C1-N2-C3-O4 0°; N2-C3-C5-C6 -119°; C3-C5-C6-C7 -71°; C5-C6-C7-O8 78°; C6-C7-O8-H19 -59°; hydrogen bond O8-H···O4 1.84 Å, 0.0
2: C1-N2-C3-O4 -5°; N2-C3-C5-C6 -176°; C3-C5-C6-C7 81°; C5-C6-C7-O8 -51°; C6-C7-O8-H19 -33°; hydrogen bond O8-H···O4 2.00 Å, 1.9
3: C1-N2-C3-O4 -6°; N2-C3-C5-C6 -98°; C3-C5-C6-C7 57°; C5-C6-C7-O8 53°; C6-C7-O8-H19 168°, 4.5
4: C1-N2-C3-O4 6°; N2-C3-C5-C6 101°; C3-C5-C6-C7 -57°; C5-C6-C7-O8 -53°; C6-C7-O8-H19 -170°, 4.6

## [N-]=[N+]=CC1CCCC1

1: N2-C3-C4-C5 -124°, 0.0
2: N2-C3-C4-C5 46°, 2.0
3: N2-C3-C4-C5 -92°, 4.6
4: N2-C3-C4-C5 -17°, 4.6

## CC(=O)OCC#CCOC(C)=O

1: C1-C2-O4-C5 176°; C2-O4-C5-C6 -80°; C7-C8-O9-C10 -179°; C8-O9-C10-C11 -179°, 0.0
2: C1-C2-O4-C5 -179°; C2-O4-C5-C6 180°; C7-C8-O9-C10 179°; C8-O9-C10-C11 -180°, 0.1
3: C1-C2-O4-C5 177°; C2-O4-C5-C6 -79°; C7-C8-O9-C10 179°; C8-O9-C10-C11 180°, 0.1
4: C1-C2-O4-C5 -180°; C2-O4-C5-C6 -179°; C7-C8-O9-C10 -180°; C8-O9-C10-C11 -180°, 0.8
5: C1-C2-O4-C5 179°; C2-O4-C5-C6 180°; C7-C8-O9-C10 179°; C8-O9-C10-C11 180°, 1.2